**Calculated reaction thermochemistry (gas phase, 298.15 K, ±0.03 eV)**

| reaction | type | ΔH (eV) | ΔG (eV) |
| --- | --- | --- | --- |
| CC(C)CN(C=O)Cc1ccco1 + O[N+](=O)[O-] -> CC(C)CN(C=O)Cc1ccc([N+](=O)[O-])o1 + O | nitration of the aromatic ring with nitric acid | -1.109 | -1.049 |
| CC(C)CN(C=O)Cc1ccco1 + ClCl -> CC(C)CN(C=O)Cc1cc(Cl)co1 + Cl | chlorination of the aromatic ring | -1.134 | -1.105 |
| CC(C)CN(C=O)Cc1ccco1 + ClCl -> CC(C)C(Cl)N(C=O)Cc1ccco1 + Cl | chlorination of a saturated carbon | -1.353 | -1.310 |
| CC(C)CN(C=O)Cc1ccco1 + O[N+](=O)[O-] -> CC(C)CN(C=O)Cc1cc([N+](=O)[O-])co1 + O | nitration of the aromatic ring with nitric acid | -1.149 | -1.088 |
| CC(C)CN(C=O)Cc1ccco1 + C -> CC(C)C + CN(C=O)Cc1ccco1 | exchange of groups with methane | 0.236 | 0.138 |
| CC(C)CN(C=O)Cc1ccco1 + ClCl -> CC(C)(Cl)CN(C=O)Cc1ccco1 + Cl | chlorination of a saturated carbon | -1.444 | -1.391 |
| CC(C)CN(C=O)Cc1ccco1 + O -> CC(C)CNCc1ccco1 + O=CO | hydrolysis of the C(=O)-N bond | 0.414 | 0.331 |
| CC(C)CN(C=O)Cc1ccco1 + OO -> CC(C)CN(Cc1ccco1)C(=O)O + O | oxidation of the C(=O)-H group with hydrogen peroxide | -3.527 | -3.480 |
| CCCN(C)C=O + ClCl -> CCC(Cl)N(C)C=O + Cl | chlorination of a saturated carbon | -1.403 | -1.367 |
| CCCN(C)C=O + OO -> CCCN(C)C(=O)O + O | oxidation of the C(=O)-H group with hydrogen peroxide | -3.560 | -3.507 |
| CCCN(C)C=O + C -> CCC + CN(C)C=O | exchange of groups with methane | 0.190 | 0.107 |
| CCCN(C)C=O + ClCl -> CCCN(C=O)CCl + Cl | chlorination of a saturated carbon | -1.303 | -1.274 |
| CCCN(C)C=O + O -> CCCNC + O=CO | hydrolysis of the C(=O)-N bond | 0.412 | 0.356 |
| CCCN(C=O)CCOC + OO -> CCCN(CCOC)C(=O)O + O | oxidation of the C(=O)-H group with hydrogen peroxide | -3.557 | -3.501 |
| CCCN(C=O)CCOC + C -> CCCN(C)C=O + CCOC | exchange of groups with methane | 0.205 | 0.087 |
| CCCN(C=O)CCOC + ClCl -> COCCN(C=O)CCCCl + Cl | chlorination of a saturated carbon | -1.240 | -1.204 |
| CCCN(C=O)CCOC + C -> CC + CCN(C=O)CCOC | exchange of groups with methane | 0.129 | 0.074 |
| CCCN(C=O)CCOC + ClCl -> CCCN(C=O)CCOCCl + Cl | chlorination of a saturated carbon | -1.373 | -1.323 |
| CCCN(C=O)CCOC + O -> CCCNCCOC + O=CO | hydrolysis of the C(=O)-N bond | 0.395 | 0.309 |
| CCCN(C=O)COC + ClCl -> COCN(C=O)CC(C)Cl + Cl | chlorination of a saturated carbon | -1.344 | -1.298 |
| CCCN(C=O)COC + O -> CCCNCOC + O=CO | hydrolysis of the C(=O)-N bond | 0.376 | 0.302 |
| CCCN(C=O)COC + OO -> CCCN(COC)C(=O)O + O | oxidation of the C(=O)-H group with hydrogen peroxide | -3.551 | -3.484 |
| CCCN(C=O)COC + ClCl -> CCCN(C=O)COCCl + Cl | chlorination of a saturated carbon | -1.341 | -1.300 |
| CCCN(C=O)COC + C -> CCC + COCN(C)C=O | exchange of groups with methane | 0.205 | 0.103 |
| CCCN(C=O)CSC + C -> CC + CCN(C=O)CSC | exchange of groups with methane | 0.135 | 0.088 |
| CCCN(C=O)CSC + O -> CCCNCSC + O=CO | hydrolysis of the C(=O)-N bond | 0.399 | 0.320 |
| CCCN(C=O)CSC + ClCl -> CSCN(C=O)CC(C)Cl + Cl | chlorination of a saturated carbon | -1.350 | -1.294 |
| CCCN(C=O)CSC + ClCl -> CSCN(C=O)CCCCl + Cl | chlorination of a saturated carbon | -1.218 | -1.194 |
| CCCN(C=O)CSC + OO -> CCCN(CSC)C(=O)O + O | oxidation of the C(=O)-H group with hydrogen peroxide | -3.559 | -3.510 |
| CCCN(C=O)CSC + OO -> CCCN(C=O)CS(C)=O + O | oxidation of the sulfur atom with hydrogen peroxide | -2.246 | -2.157 |
| CCCN(C=O)CSC + C -> CCC + CSCN(C)C=O | exchange of groups with methane | 0.200 | 0.119 |
| CCN(C=O)CC1CCC1 + ClCl -> CCN(C=O)CC1CC(Cl)C1 + Cl | chlorination of a saturated carbon | -1.380 | -1.364 |
| CCN(C=O)CC1CCC1 + O -> CCNCC1CCC1 + O=CO | hydrolysis of the C(=O)-N bond | 0.409 | 0.328 |
| CCN(C=O)CC1CCC1 + ClCl -> CCN(C=O)CC1(Cl)CCC1 + Cl | chlorination of a saturated carbon | -1.475 | -1.422 |
| CCN(C=O)CC1CCC1 + [H][H] -> CCC(C)CN(C=O)CC | opening of the four-membered ring with hydrogen | -1.535 | -1.212 |
| CCN(C=O)CC1CCC1 + C -> CC + CN(C=O)CC1CCC1 | exchange of groups with methane | 0.201 | 0.151 |
| CCN(C=O)CC1CCC1 + [H][H] -> CCCCCN(C=O)CC | opening of the four-membered ring with hydrogen | -1.453 | -1.170 |
| CCN(C=O)CC1CCC1 + OO -> CCN(CC1CCC1)C(=O)O + O | oxidation of the C(=O)-H group with hydrogen peroxide | -3.567 | -3.519 |